Calculated conformers (isolated molecules, atoms numbered as in the SMILES, hydrogens last, machine-learned potential, ±0.004 eV)

CSc1ccc2ccc(CO)nc2c1

conformer,shape,relative energy (eV)
1,C1-S2-C3-C4 179°; C8-C9-C10-O11 177°; C9-C10-O11-H24 3°; hydrogen bond O11-H···N12 1.98 Å,0.000
2,C1-S2-C3-C4 -3°; C8-C9-C10-O11 178°; C9-C10-O11-H24 2°; hydrogen bond O11-H···N12 1.98 Å,0.064
3,C1-S2-C3-C4 -58°; C8-C9-C10-O11 -180°; C9-C10-O11-H24 0°; hydrogen bond O11-H···N12 1.98 Å,0.092

CO[C@H]1CN[C@@](C#COCN)(C(=O)Oc2ncon2)CCOC1

conformer,shape,relative energy (eV)
1,C1-O2-C3-C4 169°; C8-O9-C10-N11 -65°; O9-C10-N11-H33 71°; N5-C6-C12-O13 -17°; C6-C12-O14-C15 164°,0.000
2,C1-O2-C3-C4 161°; C8-O9-C10-N11 -177°; O9-C10-N11-H33 -62°; N5-C6-C12-O13 -9°; C6-C12-O14-C15 174°,0.080
3,C1-O2-C3-C4 84°; C8-O9-C10-N11 57°; O9-C10-N11-H33 -65°; N5-C6-C12-O13 -8°; C6-C12-O14-C15 174°,0.091
4,C1-O2-C3-C4 -180°; C8-O9-C10-N11 62°; O9-C10-N11-H33 -64°; N5-C6-C12-O13 137°; C6-C12-O14-C15 176°,0.235

C/N=C(\CBr)c1ccc(C)cc1

conformer,shape,relative energy (eV)
1,N2-C3-C4-Br5 -91°; N2-C3-C6-C7 164°,0.000
2,N2-C3-C4-Br5 -91°; N2-C3-C6-C7 -13°,0.002

CC(C)(C)[C@H](NC(N)=O)C(=O)O

conformer,shape,relative energy (eV)
1,C1-C2-C5-N6 61°; C2-C5-N6-C7 110°; C5-N6-C7-N8 167°; N6-C7-N8-H24 27°; C2-C5-C10-O11 98°,0.000
2,C1-C2-C5-N6 -61°; C2-C5-N6-C7 149°; C5-N6-C7-N8 -171°; N6-C7-N8-H24 -19°; C2-C5-C10-O11 13°; hydrogen bond O12-H···O9 1.77 Å,0.049
3,C1-C2-C5-N6 63°; C2-C5-N6-C7 151°; C5-N6-C7-N8 168°; N6-C7-N8-H24 30°; C2-C5-C10-O11 -79°,0.098
4,C1-C2-C5-N6 -166°; C2-C5-N6-C7 -71°; C5-N6-C7-N8 166°; N6-C7-N8-H24 164°; C2-C5-C10-O11 -90°; hydrogen bond O12-H···O9 1.63 Å,0.147
5,C1-C2-C5-N6 -167°; C2-C5-N6-C7 -73°; C5-N6-C7-N8 172°; N6-C7-N8-H24 -173°; C2-C5-C10-O11 -90°; hydrogen bond O12-H···O9 1.63 Å,0.150

NC(=O)CS(=O)(=O)NCO

conformer,shape,relative energy (eV)
1,H11-N1-C2-O3 160°; N1-C2-C4-S5 83°; C2-C4-S5-O6 -42°; C4-S5-N8-C9 -66°; S5-N8-C9-O10 100°; hydrogen bond O10-H···O3 1.84 Å,0.000
2,H11-N1-C2-O3 -8°; N1-C2-C4-S5 -97°; C2-C4-S5-O6 -169°; C4-S5-N8-C9 -66°; S5-N8-C9-O10 62°; hydrogen bond O10-H···O3 1.97 Å,0.000
3,H11-N1-C2-O3 170°; N1-C2-C4-S5 56°; C2-C4-S5-O6 -56°; C4-S5-N8-C9 -104°; S5-N8-C9-O10 -72°; hydrogen bond N1-H···O6 2.15 Å; hydrogen bond O10-H···O6 2.28 Å,0.079
4,H11-N1-C2-O3 -8°; N1-C2-C4-S5 -50°; C2-C4-S5-O6 -63°; C4-S5-N8-C9 100°; S5-N8-C9-O10 72°; hydrogen bond N1-H···O7 2.16 Å; hydrogen bond O10-H···O6 2.23 Å,0.093

COc1nc(CO)n[nH]1

conformer,shape,relative energy (eV)
1,C1-O2-C3-N4 0°; N4-C5-C6-O7 -180°; C5-C6-O7-H15 -1°; hydrogen bond O7-H···N8 2.11 Å,0.000
2,C1-O2-C3-N4 -1°; N4-C5-C6-O7 47°; C5-C6-O7-H15 -44°,0.001
3,C1-O2-C3-N4 0°; N4-C5-C6-O7 -71°; C5-C6-O7-H15 171°,0.113
4,C1-O2-C3-N4 -180°; N4-C5-C6-O7 179°; C5-C6-O7-H15 3°; hydrogen bond O7-H···N8 2.12 Å,0.217
5,C1-O2-C3-N4 180°; N4-C5-C6-O7 0°; C5-C6-O7-H15 0°; hydrogen bond O7-H···N4 2.07 Å,0.228